Calculated positions (Å), relaxed molecules. Atoms in the order of the SMILES, hydrogens last

**CO/C(CF)=N/Cc1ccc(C#N)cc1**

Double bond: C3=N6
Triple bond: C12#N13
Aromatic bonds: C8:C9, C8:C15, C9:C10, C10:C11, C11:C14, C14:C15

atom	x (Å)	y (Å)	z (Å)
C1	-2.087	0.721	-2.992
O2	-1.118	1.766	-2.930
C3	-0.396	1.814	-1.796
C4	0.644	2.904	-1.893
F5	0.601	3.705	-0.767
N6	-0.604	1.017	-0.839
C7	0.238	1.088	0.339
C8	0.362	-0.255	1.017
C9	1.330	-0.421	2.007
C10	1.466	-1.626	2.677
C11	0.622	-2.692	2.353
C12	0.757	-3.945	3.036
N13	0.868	-4.957	3.589
C14	-0.348	-2.536	1.364
C15	-0.475	-1.323	0.701
H16	-2.552	0.814	-3.967
H17	-1.606	-0.249	-2.885
H18	-2.823	0.839	-2.200
H19	1.642	2.471	-1.964
H20	0.448	3.521	-2.765
H21	1.244	1.462	0.123
H22	-0.206	1.794	1.044
H23	1.988	0.401	2.256
H24	2.218	-1.752	3.441
H25	-0.996	-3.366	1.119
H26	-1.220	-1.194	-0.068

**OB(O)c1ccc(-c2ccc(Cl)cc2)cc1**

Aromatic bonds: C4:C5, C4:C16, C5:C6, C6:C7, C7:C15, C8:C9, C8:C14, C9:C10, C10:C11, C11:C13, C13:C14, C15:C16

atom	x (Å)	y (Å)	z (Å)
O1	3.078	-1.082	-3.730
B2	3.271	-0.428	-2.544
O3	4.471	0.089	-2.143
C4	2.049	-0.265	-1.593
C5	0.791	-0.769	-1.943
C6	-0.300	-0.628	-1.099
C7	-0.169	0.025	0.131
C8	-1.329	0.176	1.034
C9	-1.180	0.055	2.418
C10	-2.266	0.193	3.272
C11	-3.519	0.457	2.737
Cl12	-4.878	0.632	3.795
C13	-3.698	0.584	1.367
C14	-2.603	0.441	0.525
C15	1.084	0.530	0.488
C16	2.172	0.387	-0.362
H17	3.854	-1.163	-4.284
H18	5.196	-0.030	-2.758
H19	0.673	-1.284	-2.887
H20	-1.258	-1.046	-1.379
H21	-0.208	-0.172	2.832
H22	-2.148	0.088	4.341
H23	-4.679	0.798	0.969
H24	-2.737	0.561	-0.541
H25	1.198	1.058	1.425
H26	3.132	0.792	-0.072